Acidities of CC(C)(C)C=CC(O)c1ccc(C(F)(F)F)cc1 (computed, gas phase, 298.15 K, machine-learned potential, ±0.03 eV)

ion formed                            atom  deprotonation enthalpy (eV)
CC(C)(C)C=CC([O-])c1ccc(C(F)(F)F)cc1  O     15.556